Bonds broken and formed (calculated, isolated molecules, 298.15 K, bond dissociation enthalpies in kcal/mol, ±0.5 kcal/mol)

CCOC1CCC(O)N1 + methane (C) → ethane (CC) + COC1CCC(O)N1; broken C-C in CCOC1CCC(O)N1 87.2, C-H in methane (C) 104.7; formed C-C in ethane (CC) 90.0, C-H in COC1CCC(O)N1 96.1; ΔH 191.9 - 186.1 = 5.8 kcal/mol